Calculated geometry (gas phase, Å, at the energy minimum)

20
C6H9NO4
O -3.286 2.982 -1.261
H -1.240 1.352 -1.885
H 1.020 0.614 -1.000
C 0.644 0.410 0.001
N -1.647 -0.300 0.643
O -3.703 1.154 -0.074
H 2.539 -3.145 0.187
H -0.849 2.510 -0.653
C -0.868 0.477 0.009
H 1.019 1.222 0.632
H 3.306 -2.184 1.463
C -1.418 1.597 -0.834
C 1.259 -0.867 0.509
H 4.063 -2.278 -0.152
C -2.896 1.976 -0.731
H -3.158 0.425 0.315
H -1.136 -1.007 1.167
C 3.129 -2.257 0.394
O 2.439 -1.087 -0.074
O 0.782 -1.594 1.346
SMILES: COC(=O)CC(=N)CC(=O)O

14
C4H6FNO2
O -1.209 0.814 0.182
C -1.621 1.841 -0.732
F 1.658 -2.521 1.648
H 2.079 -0.943 -0.971
H -0.860 2.614 -0.793
C 0.250 -0.860 0.876
H -2.541 2.238 -0.322
N 2.341 -1.647 -0.286
C -0.085 0.181 -0.162
H -0.595 -1.544 0.964
C 1.496 -1.654 0.630
H -1.786 1.420 -1.720
H 0.329 -0.368 1.846
O 0.543 0.429 -1.160
SMILES: COC(=O)CC(=N)F

15
C4H7NO2S
H 1.297 1.543 -0.675
H 2.974 -0.910 1.827
H 0.653 1.507 0.990
H -2.503 -1.223 -0.303
O -0.531 -0.125 -1.565
H -3.014 0.371 -0.885
O -1.411 0.382 0.435
C -2.647 -0.182 -0.025
C 0.859 0.918 0.103
N 2.296 -0.164 1.686
C 1.859 -0.146 0.493
C -0.418 0.337 -0.454
H 1.496 -0.949 -1.677
S 2.422 -1.264 -0.760
H -3.332 -0.096 0.810
SMILES: COC(=O)CC(=N)S

20
C5H9NO4S
H 0.739 -1.482 0.146
C 2.546 2.591 0.477
H -3.291 -3.209 -1.305
C 0.094 -0.695 -0.254
S 2.182 1.059 -0.305
H 1.799 3.323 0.191
H -3.182 -2.879 0.447
C 0.552 0.624 0.311
C -3.103 -2.456 -0.550
O 3.084 0.052 0.179
N 0.002 1.423 1.118
H -3.800 -1.629 -0.646
H 3.528 2.862 0.095
O -2.012 -0.595 0.935
H 0.249 -0.703 -1.332
O 2.053 1.270 -1.718
O -1.762 -2.003 -0.790
H -0.909 1.057 1.400
C -1.335 -1.060 0.050
H 2.567 2.450 1.551
SMILES: COC(=O)CC(=N)S(C)(=O)=O

17
C5H9NO2
H -1.083 1.328 -0.283
C 0.762 0.857 -1.284
H 0.060 -1.545 3.042
C 0.191 0.005 -2.380
N 1.875 1.475 -1.325
H 0.374 1.789 0.590
C -0.926 -1.177 2.774
H -1.461 -0.835 3.652
H 2.341 1.299 -2.215
H 0.017 -1.004 -2.011
O -0.810 -0.028 1.925
H -0.767 0.410 -2.708
C -0.066 1.016 -0.037
O 0.266 -1.333 0.451
H 0.866 -0.034 -3.232
C -0.165 -0.255 0.771
H -1.476 -1.967 2.270
SMILES: COC(=O)CC(C)=N

14
C4H7NO2
O -0.643 -0.285 1.406
H -0.546 1.770 -0.264
H 0.822 -0.650 2.832
H -1.503 0.431 -0.877
H 0.135 -2.092 2.068
N -0.293 0.580 -3.072
H 1.360 0.998 -1.877
H 0.371 0.644 -3.840
C -0.089 -1.099 2.447
C 0.163 -0.114 0.350
H -0.851 -1.144 3.217
O 1.264 -0.596 0.264
C -0.485 0.764 -0.688
C 0.294 0.792 -1.965
SMILES: COC(=O)CC=N